## Calculated enthalpies of isomers of C10H8N2O (isolated molecules, 298.15 K, from a machine-learned potential, ±0.2 kcal/mol)

{"isomer": "C#CCC(=O)/N=C/c1ccncc1", "relative_enthalpy_kcal_per_mol": 0.0}
{"isomer": "C#CCC(=O)/N=C\\c1ccncc1", "relative_enthalpy_kcal_per_mol": 2.6}